# Conformers (computed, gas phase, atoms numbered as in the SMILES, hydrogens last, machine-learned potential, ±0.1 kcal/mol)

## CS[C@H]([C@H]1NC[C@H]2C[C@H](C(N)=O)N[C@H]21)[C@@H](N)Cc1cn[nH]n1

{"conformer": "1", "shape": "C1-S2-C3-C4 -146°; S2-C3-C4-N5 67°; C8-C9-C10-N11 -141°; C9-C10-N11-H35 -177°; S2-C3-C15-N16 -69°; hydrogen bond N16-H···N22 2.27 Å", "energy_above_the_lowest_kcal_per_mol": 0.00}
{"conformer": "2", "shape": "C1-S2-C3-C4 -159°; S2-C3-C4-N5 -37°; C8-C9-C10-N11 -101°; C9-C10-N11-H35 0°; S2-C3-C15-N16 67°", "energy_above_the_lowest_kcal_per_mol": 0.09}
{"conformer": "3", "shape": "C1-S2-C3-C4 -142°; S2-C3-C4-N5 -39°; C8-C9-C10-N11 -102°; C9-C10-N11-H35 176°; S2-C3-C15-N16 -65°; hydrogen bond N16-H···N22 2.27 Å", "energy_above_the_lowest_kcal_per_mol": 2.12}
{"conformer": "4", "shape": "C1-S2-C3-C4 -156°; S2-C3-C4-N5 60°; C8-C9-C10-N11 -145°; C9-C10-N11-H35 -175°; S2-C3-C15-N16 69°", "energy_above_the_lowest_kcal_per_mol": 2.15}
{"conformer": "5", "shape": "C1-S2-C3-C4 87°; S2-C3-C4-N5 161°; C8-C9-C10-N11 -107°; C9-C10-N11-H35 -5°; S2-C3-C15-N16 176°; hydrogen bond N5-H···N16 2.20 Å; hydrogen bond N13-H···N16 2.15 Å", "energy_above_the_lowest_kcal_per_mol": 2.55}

## CS[C@H]([C@H]1NC[C@H]2C[C@H](C(N)=O)N[C@@H]21)[C@@H](N)Cc1cn[nH]n1

{"conformer": "1", "shape": "C1-S2-C3-C4 -98°; S2-C3-C4-N5 57°; C8-C9-C10-N11 87°; C9-C10-N11-H35 8°; S2-C3-C15-N16 -74°; hydrogen bond N13-H···N22 2.10 Å; hydrogen bond N21-H···O12 2.08 Å", "energy_above_the_lowest_kcal_per_mol": 0.00}
{"conformer": "2", "shape": "C1-S2-C3-C4 40°; S2-C3-C4-N5 44°; C8-C9-C10-N11 81°; C9-C10-N11-H35 -178°; S2-C3-C15-N16 -67°; hydrogen bond N13-H···N22 2.07 Å; hydrogen bond N21-H···O12 2.06 Å", "energy_above_the_lowest_kcal_per_mol": 1.52}
{"conformer": "3", "shape": "C1-S2-C3-C4 52°; S2-C3-C4-N5 47°; C8-C9-C10-N11 -114°; C9-C10-N11-H35 -180°; S2-C3-C15-N16 -155°; hydrogen bond N13-H···N16 2.29 Å; hydrogen bond N16-H···N22 2.26 Å", "energy_above_the_lowest_kcal_per_mol": 2.09}
{"conformer": "4", "shape": "C1-S2-C3-C4 -98°; S2-C3-C4-N5 62°; C8-C9-C10-N11 87°; C9-C10-N11-H35 14°; S2-C3-C15-N16 -66°; hydrogen bond N13-H···O12 2.18 Å", "energy_above_the_lowest_kcal_per_mol": 4.67}
{"conformer": "5", "shape": "C1-S2-C3-C4 -105°; S2-C3-C4-N5 66°; C8-C9-C10-N11 -160°; C9-C10-N11-H35 -170°; S2-C3-C15-N16 -66°", "energy_above_the_lowest_kcal_per_mol": 4.68}

## CS[C@H]([C@H]1NC[C@H]2C[C@@H](C(N)=O)N[C@@H]21)[C@H](N)Cc1cn[nH]n1

{"conformer": "1", "shape": "C1-S2-C3-C4 -100°; S2-C3-C4-N5 -55°; C8-C9-C10-N11 130°; C9-C10-N11-H35 4°; S2-C3-C15-N16 55°", "energy_above_the_lowest_kcal_per_mol": 0.00}
{"conformer": "2", "shape": "C1-S2-C3-C4 61°; S2-C3-C4-N5 66°; C8-C9-C10-N11 -69°; C9-C10-N11-H35 -3°; S2-C3-C15-N16 76°; hydrogen bond N13-H···O12 2.14 Å", "energy_above_the_lowest_kcal_per_mol": 2.20}
{"conformer": "3", "shape": "C1-S2-C3-C4 69°; S2-C3-C4-N5 68°; C8-C9-C10-N11 133°; C9-C10-N11-H35 177°; S2-C3-C15-N16 77°", "energy_above_the_lowest_kcal_per_mol": 2.70}
{"conformer": "4", "shape": "C1-S2-C3-C4 30°; S2-C3-C4-N5 58°; C8-C9-C10-N11 -72°; C9-C10-N11-H35 -178°; S2-C3-C15-N16 68°; hydrogen bond N13-H···O12 2.18 Å", "energy_above_the_lowest_kcal_per_mol": 3.19}
{"conformer": "5", "shape": "C1-S2-C3-C4 -90°; S2-C3-C4-N5 162°; C8-C9-C10-N11 127°; C9-C10-N11-H35 -179°; S2-C3-C15-N16 -62°", "energy_above_the_lowest_kcal_per_mol": 3.35}

## CSC(C)(C)COC(=O)N1CCC[C@H]1C[C@H](O)C(F)(F)F

{"conformer": "1", "shape": "C1-S2-C3-C4 -55°; S2-C3-C6-O7 58°; C3-C6-O7-C8 -104°; C6-O7-C8-O9 -14°; O7-C8-N10-C11 -14°; hydrogen bond O17-H···O9 1.78 Å", "energy_above_the_lowest_kcal_per_mol": 0.00}
{"conformer": "2", "shape": "C1-S2-C3-C4 55°; S2-C3-C6-O7 -58°; C3-C6-O7-C8 103°; C6-O7-C8-O9 17°; O7-C8-N10-C11 5°", "energy_above_the_lowest_kcal_per_mol": 3.11}
{"conformer": "3", "shape": "C1-S2-C3-C4 49°; S2-C3-C6-O7 178°; C3-C6-O7-C8 -102°; C6-O7-C8-O9 -4°; O7-C8-N10-C11 167°", "energy_above_the_lowest_kcal_per_mol": 3.58}
{"conformer": "4", "shape": "C1-S2-C3-C4 -56°; S2-C3-C6-O7 57°; C3-C6-O7-C8 -105°; C6-O7-C8-O9 -16°; O7-C8-N10-C11 -22°", "energy_above_the_lowest_kcal_per_mol": 3.64}
{"conformer": "5", "shape": "C1-S2-C3-C4 -67°; S2-C3-C6-O7 177°; C3-C6-O7-C8 101°; C6-O7-C8-O9 6°; O7-C8-N10-C11 -12°", "energy_above_the_lowest_kcal_per_mol": 4.36}

## CSC(C)(C)COC(=O)N1CCC[C@H]1C[C@@H](O)C(F)(F)F

{"conformer": "1", "shape": "C1-S2-C3-C4 -57°; S2-C3-C6-O7 56°; C3-C6-O7-C8 -110°; C6-O7-C8-O9 -6°; O7-C8-N10-C11 176°", "energy_above_the_lowest_kcal_per_mol": 0.00}
{"conformer": "2", "shape": "C1-S2-C3-C4 49°; S2-C3-C6-O7 178°; C3-C6-O7-C8 -102°; C6-O7-C8-O9 -3°; O7-C8-N10-C11 176°", "energy_above_the_lowest_kcal_per_mol": 2.09}
{"conformer": "3", "shape": "C1-S2-C3-C4 164°; S2-C3-C6-O7 64°; C3-C6-O7-C8 98°; C6-O7-C8-O9 6°; O7-C8-N10-C11 -18°; hydrogen bond O17-H···O9 1.74 Å", "energy_above_the_lowest_kcal_per_mol": 2.46}
{"conformer": "4", "shape": "C1-S2-C3-C4 -168°; S2-C3-C6-O7 -51°; C3-C6-O7-C8 -100°; C6-O7-C8-O9 -8°; O7-C8-N10-C11 -13°", "energy_above_the_lowest_kcal_per_mol": 3.58}
{"conformer": "5", "shape": "C1-S2-C3-C4 65°; S2-C3-C6-O7 -176°; C3-C6-O7-C8 -104°; C6-O7-C8-O9 1°; O7-C8-N10-C11 -4°; hydrogen bond O17-H···O9 1.94 Å", "energy_above_the_lowest_kcal_per_mol": 3.71}

## CSC(C)(C)c1cccnc1

{"conformer": "1", "shape": "C1-S2-C3-C4 -175°; S2-C3-C6-C7 -56°", "energy_above_the_lowest_kcal_per_mol": 0.00}
{"conformer": "2", "shape": "C1-S2-C3-C4 -64°; S2-C3-C6-C7 -60°", "energy_above_the_lowest_kcal_per_mol": 1.82}
{"conformer": "3", "shape": "C1-S2-C3-C4 63°; S2-C3-C6-C7 -118°", "energy_above_the_lowest_kcal_per_mol": 2.08}